Bonds broken and formed, calculated (gas phase, 298.15 K, bond dissociation enthalpies in kcal/mol, ±0.5 kcal/mol)

NC(=O)Nc1cccs1 + CCl (chloromethane) -> C (methane) + NC(=O)Nc1ccc(Cl)s1: ΔH -0.8 kcal/mol
  broken: H-C in NC(=O)Nc1cccs1 116.8, C-Cl in CCl (chloromethane) 83.6
  formed: H-C in C (methane) 104.7, C-Cl in NC(=O)Nc1ccc(Cl)s1 96.5

N#Cc1cnc(O)cn1 + O (water) -> N#CO + Oc1cnccn1: ΔH 18.9 kcal/mol
  broken: C-C in N#Cc1cnc(O)cn1 127.6, O-H in O (water) 118.6
  formed: C-O in N#CO 117.6, C-H in Oc1cnccn1 109.7